Computed geometry and vibrations (gas phase, Å, at the energy minimum):

O=S(=O)(N[C@@H]1C[C@@H]2CCCO[C@@H]21)c1cccc2ncsc12, C14H16N2O3S2

37
C14H16N2O3S2
O 2.552 2.882 0.356
S 2.529 1.477 0.589
O 3.625 0.783 1.182
N 1.237 1.158 1.537
C -0.075 1.551 1.066
C -1.215 1.590 2.101
C -2.153 1.058 0.989
C -3.246 0.050 1.296
C -2.665 -1.312 1.665
C -1.584 -1.696 0.674
O -0.517 -0.756 0.719
C -0.901 0.525 0.257
C 2.168 0.701 -0.953
C 1.699 1.455 -2.016
C 1.284 0.831 -3.200
C 1.317 -0.545 -3.326
C 1.796 -1.315 -2.260
N 1.875 -2.697 -2.261
C 2.364 -3.098 -1.132
S 2.793 -1.884 0.032
C 2.239 -0.690 -1.082
H 1.260 0.197 1.861
H 0.012 2.499 0.539
H -1.448 2.550 2.553
H -1.050 0.848 2.881
H -2.556 1.901 0.427
H -3.870 -0.070 0.405
H -3.895 0.427 2.088
H -2.222 -1.288 2.663
H -3.449 -2.070 1.674
H -1.989 -1.745 -0.345
H -1.140 -2.660 0.912
H -0.879 0.556 -0.836
H 1.660 2.529 -1.908
H 0.928 1.438 -4.020
H 0.986 -1.041 -4.227
H 2.529 -4.139 -0.901

Vibrational wavenumbers, cm⁻¹: 26, 29, 44, 68, 93, 135, 145, 160, 190, 213, 230, 278, 294, 301, 315, 338, 356, 405, 440, 469, 478, 488, 508, 529, 552, 563, 570, 597, 631, 636, 665, 685, 710, 738, 766, 800, 812, 852, 854, 859, 859, 892, 911, 938, 941, 942, 953, 976, 996, 1008, 1036, 1063, 1079, 1092, 1118, 1124, 1150, 1156, 1161, 1188, 1198, 1221, 1225, 1238, 1241, 1255, 1271, 1277, 1290, 1326, 1328, 1336, 1349, 1354, 1368, 1381, 1397, 1406, 1410, 1425, 1473, 1483, 1490, 1492, 1497, 1506, 1510, 1595, 1634, 2993, 3026, 3034, 3042, 3068, 3075, 3077, 3093, 3109, 3109, 3143, 3195, 3209, 3216, 3217, 3527
Zero-point energy: 183.7 kcal/mol
Entropy at 298.15 K (vibrations below 60 cm^-1 counted as 60): 559.0 J/(mol K)
Rotational constants (GHz): 0.368, 0.261, 0.210

O=S(=O)(N[C@@H]1C[C@@H]2CCCS[C@H]2O1)c1cccc2nncnc12, C14H16N4O3S2

39
C14H16N4O3S2
O 0.508 -3.853 -1.205
S -0.123 -3.258 -0.073
O -0.609 -4.038 1.013
N 0.934 -2.188 0.567
C 1.592 -1.242 -0.308
C 2.644 -0.432 0.476
C 2.344 1.010 0.076
C 2.701 2.123 1.042
C 2.207 3.470 0.508
C 0.704 3.504 0.244
S 0.149 2.312 -1.012
C 0.848 0.910 -0.133
O 0.675 -0.284 -0.863
C -1.483 -2.306 -0.695
C -1.928 -2.538 -1.968
C -3.029 -1.818 -2.499
C -3.663 -0.868 -1.751
C -3.208 -0.607 -0.435
N -3.848 0.351 0.286
N -3.435 0.608 1.492
C -2.369 -0.088 1.970
N -1.686 -1.024 1.354
C -2.117 -1.319 0.106
H 0.520 -1.778 1.399
H 2.000 -1.803 -1.143
H 3.654 -0.753 0.235
H 2.493 -0.572 1.548
H 2.785 1.217 -0.903
H 2.240 1.920 2.015
H 3.779 2.163 1.204
H 2.733 3.706 -0.419
H 2.446 4.256 1.227
H 0.400 4.479 -0.132
H 0.147 3.318 1.165
H 0.341 0.840 0.843
H -1.418 -3.276 -2.570
H -3.355 -2.028 -3.507
H -4.500 -0.296 -2.124
H -2.069 0.182 2.973

Vibrational wavenumbers, cm⁻¹: 19, 21, 40, 49, 81, 118, 148, 156, 175, 184, 187, 228, 263, 289, 301, 315, 319, 334, 363, 410, 413, 415, 448, 468, 489, 523, 537, 555, 569, 579, 595, 608, 667, 676, 679, 695, 725, 791, 806, 836, 841, 855, 874, 880, 890, 902, 924, 961, 965, 967, 973, 1008, 1018, 1027, 1032, 1055, 1079, 1083, 1094, 1099, 1123, 1141, 1144, 1176, 1185, 1198, 1209, 1221, 1249, 1263, 1280, 1284, 1308, 1314, 1323, 1338, 1343, 1354, 1367, 1380, 1383, 1407, 1410, 1411, 1433, 1470, 1479, 1484, 1488, 1497, 1501, 1508, 1551, 1610, 1651, 2940, 3016, 3036, 3037, 3045, 3057, 3079, 3087, 3114, 3126, 3140, 3200, 3203, 3211, 3220, 3511
Zero-point energy: 190.3 kcal/mol
Entropy at 298.15 K (vibrations below 60 cm^-1 counted as 60): 587.6 J/(mol K)
Rotational constants (GHz): 0.328, 0.210, 0.161

O=S(=O)(N[C@@H]1C[C@H]2CCCS[C@@H]2O1)c1cccc2nncnc12, C14H16N4O3S2

39
C14H16N4O3S2
O -3.138 0.787 -2.469
S -2.048 -0.132 -2.475
O -1.806 -1.003 -3.573
N -0.680 0.733 -2.256
C -0.661 1.781 -1.256
C 0.720 2.439 -1.217
C 1.429 1.561 -0.193
C 2.709 2.032 0.468
C 3.178 0.994 1.492
C 2.140 0.682 2.567
S 0.583 -0.001 1.922
C 0.312 1.404 0.820
O -0.878 1.263 0.071
C -2.217 -1.146 -1.032
C -3.412 -1.173 -0.368
C -3.594 -1.995 0.772
C -2.572 -2.773 1.238
C -1.324 -2.747 0.570
N -0.316 -3.518 1.061
N 0.839 -3.490 0.468
C 0.989 -2.677 -0.613
N 0.083 -1.905 -1.162
C -1.131 -1.936 -0.567
H 0.104 0.087 -2.213
H -1.481 2.456 -1.478
H 1.185 2.459 -2.199
H 0.630 3.461 -0.846
H 1.608 0.574 -0.633
H 3.490 2.194 -0.277
H 2.533 2.992 0.962
H 3.437 0.069 0.973
H 4.084 1.351 1.985
H 1.905 1.578 3.144
H 2.518 -0.068 3.259
H 0.248 2.303 1.447
H -4.217 -0.545 -0.722
H -4.551 -1.993 1.273
H -2.673 -3.408 2.107
H 1.978 -2.688 -1.049

Vibrational wavenumbers, cm⁻¹: 25, 46, 49, 62, 90, 116, 145, 157, 182, 188, 191, 244, 268, 288, 300, 317, 326, 338, 358, 407, 411, 418, 447, 465, 487, 512, 532, 556, 566, 585, 599, 608, 675, 678, 679, 710, 731, 790, 797, 835, 841, 853, 875, 881, 888, 909, 933, 940, 960, 964, 984, 1004, 1007, 1028, 1032, 1053, 1061, 1079, 1088, 1100, 1118, 1146, 1147, 1175, 1185, 1197, 1218, 1220, 1249, 1263, 1281, 1287, 1303, 1314, 1322, 1332, 1344, 1350, 1367, 1380, 1382, 1408, 1411, 1420, 1432, 1469, 1480, 1484, 1490, 1495, 1500, 1508, 1553, 1612, 1650, 2976, 3016, 3027, 3034, 3040, 3063, 3079, 3086, 3114, 3135, 3141, 3200, 3203, 3211, 3219, 3493
Zero-point energy: 190.4 kcal/mol
Entropy at 298.15 K (vibrations below 60 cm^-1 counted as 60): 584.5 J/(mol K)
Rotational constants (GHz): 0.327, 0.240, 0.178

O=S(=O)(N[C@@H]1C[C@H]2CCCS[C@H]2O1)c1cccc2nncnc12, C14H16N4O3S2

39
C14H16N4O3S2
O 2.308 -3.326 -0.062
S 1.892 -1.981 0.144
O 2.752 -1.020 0.758
N 1.449 -1.410 -1.320
C 0.966 -0.044 -1.490
C 2.066 1.025 -1.422
C 1.382 2.177 -0.685
C 0.576 3.048 -1.646
C -0.386 4.003 -0.951
C -1.465 3.242 -0.200
S -0.785 2.250 1.149
C 0.512 1.382 0.285
O -0.015 0.316 -0.520
C 0.422 -2.035 1.133
C 0.451 -1.520 2.401
C -0.689 -1.584 3.242
C -1.844 -2.165 2.802
C -1.892 -2.702 1.492
N -3.053 -3.275 1.074
N -3.112 -3.764 -0.128
C -2.011 -3.666 -0.921
N -0.853 -3.133 -0.612
C -0.768 -2.639 0.644
H 0.837 -2.104 -1.737
H 0.472 -0.052 -2.462
H 2.404 1.299 -2.419
H 2.910 0.644 -0.856
H 2.092 2.788 -0.129
H 0.000 2.405 -2.318
H 1.277 3.605 -2.270
H -0.859 4.649 -1.694
H 0.157 4.646 -0.255
H -2.172 3.918 0.280
H -2.023 2.593 -0.876
H 1.137 0.963 1.079
H 1.362 -1.058 2.755
H -0.632 -1.164 4.235
H -2.732 -2.233 3.413
H -2.133 -4.078 -1.912

Vibrational wavenumbers, cm⁻¹: 19, 37, 41, 63, 81, 118, 144, 148, 180, 182, 187, 228, 266, 286, 292, 317, 328, 345, 380, 406, 416, 438, 463, 475, 489, 508, 549, 562, 570, 590, 662, 666, 671, 686, 694, 703, 729, 789, 791, 826, 841, 844, 855, 872, 876, 913, 935, 948, 961, 967, 969, 979, 1007, 1024, 1026, 1032, 1049, 1074, 1079, 1080, 1130, 1141, 1145, 1165, 1184, 1194, 1203, 1230, 1248, 1272, 1280, 1280, 1309, 1314, 1324, 1338, 1347, 1353, 1367, 1383, 1388, 1411, 1412, 1422, 1434, 1473, 1479, 1486, 1489, 1494, 1505, 1508, 1553, 1611, 1650, 3019, 3032, 3035, 3051, 3069, 3071, 3079, 3083, 3088, 3112, 3152, 3199, 3208, 3209, 3220, 3510
Zero-point energy: 190.6 kcal/mol
Entropy at 298.15 K (vibrations below 60 cm^-1 counted as 60): 585.6 J/(mol K)
Rotational constants (GHz): 0.348, 0.195, 0.164

O=S(=O)(N[C@@H]1C[C@@H]2CCOCSC[C@H]21)c1ncn[nH]1, C10H16N4O3S2

35
C10H16N4O3S2
O 1.911 -3.276 0.544
S 2.631 -2.051 0.675
O 4.032 -2.009 0.896
N 2.314 -1.131 -0.606
C 0.964 -1.018 -1.139
C 0.833 -0.232 -2.448
C -0.529 0.294 -1.941
C -0.861 1.742 -2.250
C -2.068 2.278 -1.505
O -1.786 2.291 -0.108
C -2.679 1.567 0.693
S -2.808 -0.189 0.287
C -1.081 -0.688 0.487
C -0.089 -0.075 -0.500
C 1.855 -1.248 2.042
N 1.924 0.031 2.349
C 1.155 0.097 3.468
N 0.624 -1.054 3.854
N 1.087 -1.906 2.921
H 2.863 -0.281 -0.600
H 0.569 -2.028 -1.239
H 0.870 -0.793 -3.378
H 1.563 0.579 -2.486
H -1.338 -0.365 -2.262
H 0.000 2.366 -1.995
H -1.032 1.856 -3.324
H -2.281 3.303 -1.814
H -2.947 1.663 -1.708
H -2.323 1.680 1.715
H -3.702 1.949 0.620
H -1.113 -1.772 0.356
H -0.785 -0.492 1.518
H 0.410 0.786 -0.052
H 0.977 1.009 4.009
H 0.841 -2.881 2.921

Vibrational wavenumbers, cm⁻¹: 20, 34, 61, 73, 83, 111, 154, 163, 176, 186, 221, 243, 251, 275, 321, 339, 350, 371, 393, 418, 451, 470, 517, 541, 544, 560, 622, 644, 656, 702, 709, 736, 746, 801, 838, 857, 870, 908, 924, 941, 956, 973, 976, 1009, 1028, 1034, 1075, 1096, 1109, 1121, 1121, 1131, 1140, 1180, 1195, 1201, 1209, 1229, 1250, 1252, 1270, 1278, 1286, 1292, 1298, 1303, 1312, 1337, 1346, 1355, 1383, 1395, 1407, 1419, 1424, 1465, 1472, 1477, 1481, 1482, 1497, 1504, 1542, 3017, 3021, 3035, 3039, 3048, 3054, 3067, 3074, 3088, 3096, 3100, 3114, 3130, 3278, 3561, 3651
Zero-point energy: 175.8 kcal/mol
Entropy at 298.15 K (vibrations below 60 cm^-1 counted as 60): 559.6 J/(mol K)
Rotational constants (GHz): 0.514, 0.241, 0.195

O=S(=O)(N[C@@H]1C[C@H]2CCOCSC[C@@H]21)c1ncn[nH]1, C10H16N4O3S2

35
C10H16N4O3S2
O -1.133 2.388 1.616
S 0.114 2.726 1.010
O 0.306 3.935 0.292
N 0.571 1.514 0.055
C 0.521 0.138 0.559
C 1.554 -0.747 -0.161
C 0.446 -1.179 -1.146
C 0.422 -2.602 -1.668
C -0.958 -2.970 -2.190
O -1.445 -1.879 -2.962
C -2.779 -1.513 -2.732
S -3.211 -1.153 -1.007
C -1.875 -0.021 -0.543
C -0.600 -0.715 -0.101
C 1.251 2.695 2.358
N 2.565 2.653 2.285
C 2.922 2.651 3.597
N 1.914 2.684 4.455
N 0.847 2.707 3.637
H 1.387 1.764 -0.487
H 0.546 0.143 1.649
H 1.864 -1.570 0.482
H 2.440 -0.252 -0.555
H 0.411 -0.484 -1.986
H 1.167 -2.710 -2.459
H 0.692 -3.302 -0.873
H -0.928 -3.868 -2.811
H -1.632 -3.150 -1.351
H -3.485 -2.294 -3.031
H -2.944 -0.627 -3.338
H -2.276 0.572 0.279
H -1.682 0.661 -1.372
H -0.841 -1.536 0.580
H 3.944 2.621 3.929
H -0.095 2.723 3.988

Vibrational wavenumbers, cm⁻¹: 23, 32, 40, 54, 77, 100, 151, 162, 171, 182, 212, 231, 259, 278, 312, 336, 342, 359, 378, 441, 456, 461, 484, 531, 551, 580, 623, 654, 684, 703, 720, 735, 786, 799, 820, 844, 877, 908, 911, 934, 964, 973, 979, 987, 1015, 1032, 1048, 1085, 1109, 1116, 1122, 1139, 1165, 1180, 1195, 1202, 1208, 1219, 1244, 1262, 1270, 1276, 1280, 1284, 1297, 1305, 1308, 1345, 1353, 1363, 1378, 1394, 1406, 1414, 1426, 1453, 1461, 1480, 1487, 1489, 1496, 1516, 1543, 3016, 3026, 3036, 3043, 3057, 3058, 3064, 3070, 3077, 3091, 3115, 3119, 3120, 3280, 3569, 3655
Zero-point energy: 175.6 kcal/mol
Entropy at 298.15 K (vibrations below 60 cm^-1 counted as 60): 565.4 J/(mol K)
Rotational constants (GHz): 0.715, 0.166, 0.152